Calculated heats of reaction (gas phase, 298.15 K, machine-learned potential, ±0.6 kcal/mol)

| reaction | ΔH (kcal/mol) | Gibbs energy of reaction (kcal/mol) |
| --- | --- | --- |
| C#CCC(C)CC(C)=O + CO (methanol) -> C#CCC(C)CC(C)(O)OC | -6.2 | 7.7 |
| C#CCC(C)CC(C)=O + C#N (hydrogen cyanide) -> C#CCC(C)CC(C)(O)C#N | -8.3 | 3.6 |
| C#CCC(C)CC(C)C + ClCl (chlorine) -> C#CCC(C)CC(C)CCl + Cl (hydrogen chloride) | -29.1 | -28.2 |
| C#CCC(C)CC(C)C + C (methane) -> C#CCCC + CCC(C)C | 4.4 | 2.0 |
| C#CCC(C)CC1CC1 + [H][H] (hydrogen) -> C#CCC(C)CCCC | -35.4 | -28.1 |
| C#CCC(C)CC1CC1 + C (methane) -> C#CCC(C)C + CC1CC1 (methylcyclopropane) | 3.3 | 0.9 |